Computed bond strengths (gas phase, 298.15 K, machine-learned potential, ±2 kJ/mol)

COC(=O)c1ccncc1C1CC1

| bond | radicals formed | bond dissociation enthalpy (kJ/mol) |
| --- | --- | --- |
| C-O | methyl radical, [CH3] + [O]C(=O)c1ccncc1C1CC1 | 364 |
| C-H | COC(=O)c1ccncc1[C]1CC1 + hydrogen atom, [H] | 406 |
| C-H | [CH2]OC(=O)c1ccncc1C1CC1 + hydrogen atom, [H] | 416 |
| C-O | methoxy radical, C[O] + O=[C]c1ccncc1C1CC1 | 418 |
| C-C | CO[C]=O + [c]1ccncc1C1CC1 | 429 |
| C-H | COC(=O)c1ccn[c]c1C1CC1 + hydrogen atom, [H] | 443 |
| C-H | COC(=O)c1c[c]ncc1C1CC1 + hydrogen atom, [H] | 451 |
| C-H | COC(=O)c1ccncc1C1[CH]C1 + hydrogen atom, [H] | 456 |
| C-C | COC(=O)c1[c]cncc1 + [CH]1CC1 | 468 |
| C-H | COC(=O)c1[c]cncc1C1CC1 + hydrogen atom, [H] | 476 |

COC(=O)c1ccncc1CO

| bond | radicals formed | bond dissociation enthalpy (kJ/mol) |
| --- | --- | --- |
| C-H | COC(=O)c1ccncc1[CH]O + hydrogen atom, [H] | 327 |
| C-O | [CH2]c1cnccc1C(=O)OC + hydroxyl radical, [OH] | 349 |
| C-O | methyl radical, [CH3] + [O]C(=O)c1ccncc1CO | 377 |
| C-H | [CH2]OC(=O)c1ccncc1CO + hydrogen atom, [H] | 417 |
| C-C | COC(=O)c1[c]cncc1 + [CH2]O | 425 |
| C-O | methoxy radical, C[O] + O=[C]c1ccncc1CO | 426 |
| O-H | COC(=O)c1ccncc1C[O] + hydrogen atom, [H] | 448 |
| C-C | CO[C]=O + OCc1[c]ccnc1 | 449 |
| C-H | COC(=O)c1c[c]ncc1CO + hydrogen atom, [H] | 452 |
| C-H | COC(=O)c1ccn[c]c1CO + hydrogen atom, [H] | 452 |
| C-H | COC(=O)c1[c]cncc1CO + hydrogen atom, [H] | 476 |

COC(=O)c1ccncc1Cc1ccccc1

| bond | radicals formed | bond dissociation enthalpy (kJ/mol) |
| --- | --- | --- |
| C-H | COC(=O)c1ccncc1[CH]c1ccccc1 + hydrogen atom, [H] | 354 |
| C-O | methyl radical, [CH3] + [O]C(=O)c1ccncc1Cc1ccccc1 | 369 |
| C-C | [CH2]c1cnccc1C(=O)OC + phenyl radical, [c]1ccccc1 | 380 |
| C-C | COC(=O)c1[c]cncc1 + benzyl radical, [CH2]c1ccccc1 | 383 |
| C-H | [CH2]OC(=O)c1ccncc1Cc1ccccc1 + hydrogen atom, [H] | 417 |
| C-O | methoxy radical, C[O] + O=[C]c1ccncc1Cc1ccccc1 | 420 |
| C-C | CO[C]=O + [c]1ccncc1Cc1ccccc1 | 440 |
| C-H | COC(=O)c1ccn[c]c1Cc1ccccc1 + hydrogen atom, [H] | 450 |
| C-H | COC(=O)c1c[c]ncc1Cc1ccccc1 + hydrogen atom, [H] | 451 |
| C-H | COC(=O)c1ccncc1Cc1c[c]ccc1 + hydrogen atom, [H] | 471 |
| C-H | COC(=O)c1ccncc1Cc1[c]cccc1 + hydrogen atom, [H] | 471 |
| C-H | COC(=O)c1ccncc1Cc1cc[c]cc1 + hydrogen atom, [H] | 472 |
| C-H | COC(=O)c1[c]cncc1Cc1ccccc1 + hydrogen atom, [H] | 476 |